Calculated bond dissociation enthalpy by substituent (gas phase, 298.15 K, from a machine-learned potential, ±2 kJ/mol)

substituent,molecule,product,bond dissociation enthalpy (kJ/mol)
ethynyl,C#CC1C=C1Oc1ccccc1,C#C[C]1C=C1Oc1ccccc1 + [H],383
H,C1=C(Oc2ccccc2)C1,[CH]1C=C1Oc1ccccc1 + [H],406
4-pyridyl,C1=C(Oc2ccccc2)C1c1ccncc1,C1=C(Oc2ccccc2)[C]1c1ccncc1 + [H],370
trimethylsilyl,C[Si](C)(C)C1C=C1Oc1ccccc1,C[Si](C)(C)[C]1C=C1Oc1ccccc1 + [H],359
4-methylphenyl,Cc1ccc(C2C=C2Oc2ccccc2)cc1,Cc1ccc([C]2C=C2Oc2ccccc2)cc1 + [H],376
difluoromethyl,FC(F)C1C=C1Oc1ccccc1,FC(F)[C]1C=C1Oc1ccccc1 + [H],416
methyl,CC1C=C1Oc1ccccc1,C[C]1C=C1Oc1ccccc1 + [H],402

substituent,molecule,product,bond dissociation enthalpy (kJ/mol)
amino,CC(=O)NCCC(C)N,[CH2]C(N)CCNC(C)=O + [H],428
aminomethyl,CC(=O)NCCC(C)CN,[CH2]C(CN)CCNC(C)=O + [H],424
ethynyl,C#CC(C)CCNC(C)=O,C#CC([CH2])CCNC(C)=O + [H],430
methoxy,COC(C)CCNC(C)=O,[CH2]C(CCNC(C)=O)OC + [H],427
acetamido,CC(=O)NCCC(C)NC(C)=O,[CH2]C(CCNC(C)=O)NC(C)=O + [H],427
trifluoromethyl,CC(=O)NCCC(C)C(F)(F)F,[CH2]C(CCNC(C)=O)C(F)(F)F + [H],430
ethyl,CCC(C)CCNC(C)=O,[CH2]C(CC)CCNC(C)=O + [H],422
cyclopropyl,CC(=O)NCCC(C)C1CC1,[CH2]C(CCNC(C)=O)C1CC1 + [H],425
methoxycarbonyl,COC(=O)C(C)CCNC(C)=O,[CH2]C(CCNC(C)=O)C(=O)OC + [H],426
chloro,CC(=O)NCCC(C)Cl,[CH2]C(Cl)CCNC(C)=O + [H],426
methyl,CC(=O)NCCC(C)C,[CH2]C(C)CCNC(C)=O + [H],425
methylsulfonyl,CC(=O)NCCC(C)S(C)(=O)=O,[CH2]C(CCNC(C)=O)S(C)(=O)=O + [H],426
acetyl,CC(=O)NCCC(C)C(C)=O,[CH2]C(CCNC(C)=O)C(C)=O + [H],423
carboxy,CC(=O)NCCC(C)C(=O)O,[CH2]C(CCNC(C)=O)C(=O)O + [H],428
benzyl,CC(=O)NCCC(C)Cc1ccccc1,[CH2]C(CCNC(C)=O)Cc1ccccc1 + [H],426
acetoxy,CC(=O)NCCC(C)OC(C)=O,[CH2]C(CCNC(C)=O)OC(C)=O + [H],431
hydroxymethyl,CC(=O)NCCC(C)CO,[CH2]C(CO)CCNC(C)=O + [H],418
dimethylamino,CC(=O)NCCC(C)N(C)C,[CH2]C(CCNC(C)=O)N(C)C + [H],426
cyano,CC(=O)NCCC(C)C#N,[CH2]C(C#N)CCNC(C)=O + [H],432
nitro,CC(=O)NCCC(C)[N+](=O)[O-],[CH2]C(CCNC(C)=O)[N+](=O)[O-] + [H],432
mercapto,CC(=O)NCCC(C)S,[CH2]C(S)CCNC(C)=O + [H],420
methylthio,CSC(C)CCNC(C)=O,[CH2]C(CCNC(C)=O)SC + [H],422
hydroxy,CC(=O)NCCC(C)O,[CH2]C(O)CCNC(C)=O + [H],430
fluoro,CC(=O)NCCC(C)F,[CH2]C(F)CCNC(C)=O + [H],432
vinyl,C=CC(C)CCNC(C)=O,[CH2]C(C=C)CCNC(C)=O + [H],427
phenyl,CC(=O)NCCC(C)c1ccccc1,[CH2]C(CCNC(C)=O)c1ccccc1 + [H],425
bromo,CC(=O)NCCC(C)Br,[CH2]C(Br)CCNC(C)=O + [H],418
H,CCCCNC(C)=O,[CH2]CCCNC(C)=O + [H],424
tert-butyl,CC(=O)NCCC(C)C(C)(C)C,[CH2]C(CCNC(C)=O)C(C)(C)C + [H],420
formyl,CC(=O)NCCC(C)C=O,[CH2]C(C=O)CCNC(C)=O + [H],425
isopropyl,CC(=O)NCCC(C)C(C)C,[CH2]C(CCNC(C)=O)C(C)C + [H],423
carbamoyl,CC(=O)NCCC(C)C(N)=O,[CH2]C(CCNC(C)=O)C(N)=O + [H],427

substituent,molecule,product,bond dissociation enthalpy (kJ/mol)
hydroxymethyl,NCCC(O)CCO,NCC[C](O)CCO + [H],401
carbamoyl,NCCC(O)CC(N)=O,NCC[C](O)CC(N)=O + [H],386
carboxy,NCCC(O)CC(=O)O,NCC[C](O)CC(=O)O + [H],392
cyano,N#CCC(O)CCN,N#CC[C](O)CCN + [H],387
tert-butyl,CC(C)(C)CC(O)CCN,CC(C)(C)C[C](O)CCN + [H],381
methyl,CCC(O)CCN,CC[C](O)CCN + [H],387
acetoxy,CC(=O)OCC(O)CCN,CC(=O)OC[C](O)CCN + [H],386
chloro,NCCC(O)CCl,NCC[C](O)CCl + [H],377
amino,NCCC(O)CN,NCC[C](O)CN + [H],389
fluoro,NCCC(O)CF,NCC[C](O)CF + [H],386
methylthio,CSCC(O)CCN,CSC[C](O)CCN + [H],384
ethyl,CCCC(O)CCN,CCC[C](O)CCN + [H],387
bromo,NCCC(O)CBr,NCC[C](O)CBr + [H],358
methoxy,COCC(O)CCN,COC[C](O)CCN + [H],383
cyclopropyl,NCCC(O)CC1CC1,NCC[C](O)CC1CC1 + [H],388
hydroxy,NCCC(O)CO,NCC[C](O)CO + [H],390
vinyl,C=CCC(O)CCN,C=CC[C](O)CCN + [H],379
ethynyl,C#CCC(O)CCN,C#CC[C](O)CCN + [H],386
aminomethyl,NCCC(O)CCN,NCC[C](O)CCN + [H],385
isopropyl,CC(C)CC(O)CCN,CC(C)C[C](O)CCN + [H],378
benzyl,NCCC(O)CCc1ccccc1,NCC[C](O)CCc1ccccc1 + [H],391
methoxycarbonyl,COC(=O)CC(O)CCN,COC(=O)C[C](O)CCN + [H],388
trifluoromethyl,NCCC(O)CC(F)(F)F,NCC[C](O)CC(F)(F)F + [H],380
phenyl,NCCC(O)Cc1ccccc1,NCC[C](O)Cc1ccccc1 + [H],386
formyl,NCCC(O)CC=O,NCC[C](O)CC=O + [H],382
methylsulfonyl,CS(=O)(=O)CC(O)CCN,CS(=O)(=O)C[C](O)CCN + [H],376
acetamido,CC(=O)NCC(O)CCN,CC(=O)NC[C](O)CCN + [H],396
H,CC(O)CCN,C[C](O)CCN + [H],386
acetyl,CC(=O)CC(O)CCN,CC(=O)C[C](O)CCN + [H],381
nitro,NCCC(O)C[N+](=O)[O-],NCC[C](O)C[N+](=O)[O-] + [H],380
dimethylamino,CN(C)CC(O)CCN,CN(C)C[C](O)CCN + [H],386
mercapto,NCCC(O)CS,NCC[C](O)CS + [H],378